Effects of one substituent (computed, isolated molecules, 298.15 K, ±0.5 kcal/mol):

Bond dissociation enthalpy:

substituent: molecule, product, bond dissociation enthalpy (kcal/mol)
vinyl: C#CCC(N)CC=C, C#CCC(N)[CH]C=C + [H], 86.7
benzyl: C#CCC(N)CCc1ccccc1, C#CCC(N)[CH]Cc1ccccc1 + [H], 99.8
methylsulfonyl: C#CCC(N)CS(C)(=O)=O, C#CCC(N)[CH]S(C)(=O)=O + [H], 102.3
formyl: C#CCC(N)CC=O, C#CCC(N)[CH]C=O + [H], 92.1
chloro: C#CCC(N)CCl, C#CCC(N)[CH]Cl + [H], 98.5
mercapto: C#CCC(N)CS, C#CCC(N)[CH]S + [H], 95.0
acetamido: C#CCC(N)CNC(C)=O, C#CCC(N)[CH]NC(C)=O + [H], 92.4
carbamoyl: C#CCC(N)CC(N)=O, C#CCC(N)[CH]C(N)=O + [H], 96.5
fluoro: C#CCC(N)CF, C#CCC(N)[CH]F + [H], 100.3
H: C#CCC(C)N, C#CCC([CH2])N + [H], 102.3
acetyl: C#CCC(N)CC(C)=O, C#CCC(N)[CH]C(C)=O + [H], 94.5
aminomethyl: C#CCC(N)CCN, C#CCC(N)[CH]CN + [H], 99.9
ethynyl: C#CCC(N)CC#C, C#C[CH]C(N)CC#C + [H], 90.7
methylthio: C#CCC(N)CSC, C#CCC(N)[CH]SC + [H], 93.6
isopropyl: C#CCC(N)CC(C)C, C#CCC(N)[CH]C(C)C + [H], 99.6
carboxy: C#CCC(N)CC(=O)O, C#CCC(N)[CH]C(=O)O + [H], 96.4
nitro: C#CCC(N)C[N+](=O)[O-], C#CCC(N)[CH][N+](=O)[O-] + [H], 97.7
trifluoromethyl: C#CCC(N)CC(F)(F)F, C#CCC(N)[CH]C(F)(F)F + [H], 101.9
dimethylamino: C#CCC(N)CN(C)C, C#CCC(N)[CH]N(C)C + [H], 93.6
acetoxy: C#CCC(N)COC(C)=O, C#CCC(N)[CH]OC(C)=O + [H], 99.5
methoxycarbonyl: C#CCC(N)CC(=O)OC, C#CCC(N)[CH]C(=O)OC + [H], 95.4
cyclopropyl: C#CCC(N)CC1CC1, C#CCC(N)[CH]C1CC1 + [H], 97.7
phenyl: C#CCC(N)Cc1ccccc1, C#CCC(N)[CH]c1ccccc1 + [H], 90.8
cyano: C#CCC(N)CC#N, C#CCC(N)[CH]C#N + [H], 94.0
tert-butyl: C#CCC(N)CC(C)(C)C, C#CCC(N)[CH]C(C)(C)C + [H], 98.6
methyl: C#CCC(N)CC, C#CCC(N)[CH]C + [H], 99.5
bromo: C#CCC(N)CBr, C#CCC(N)[CH]Br + [H], 99.6
ethyl: C#CCC(N)CCC, C#CCC(N)[CH]CC + [H], 99.7
amino: C#CCC(N)CN, C#CCC(N)[CH]N + [H], 91.1
hydroxymethyl: C#CCC(N)CCO, C#CCC(N)[CH]CO + [H], 100.6
hydroxy: C#CCC(N)CO, C#CCC(N)[CH]O + [H], 94.0
methoxy: C#CCC(N)COC, C#CCC(N)[CH]OC + [H], 95.9

substituent: molecule, product, bond dissociation enthalpy (kcal/mol)
fluoro: C=CCc1ccc(F)cc1, C=CCc1[c]cc(F)cc1 + [H], 113.0
phenoxy: C=CCc1ccc(Oc2ccccc2)cc1, C=CCc1[c]cc(Oc2ccccc2)cc1 + [H], 112.6
4-chlorophenyl: C=CCc1ccc(-c2ccc(Cl)cc2)cc1, C=CCc1[c]cc(-c2ccc(Cl)cc2)cc1 + [H], 112.7
methoxy: C=CCc1ccc(OC)cc1, C=CCc1[c]cc(OC)cc1 + [H], 112.5
cyano: C=CCc1ccc(C#N)cc1, C=CCc1[c]cc(C#N)cc1 + [H], 113.3
nitro: C=CCc1ccc([N+](=O)[O-])cc1, C=CCc1[c]cc([N+](=O)[O-])cc1 + [H], 113.5
chloro: C=CCc1ccc(Cl)cc1, C=CCc1[c]cc(Cl)cc1 + [H], 112.9

Proton affinity:

substituent: molecule, product, proton affinity (kcal/mol)
trifluoromethyl: O=C(OCC(F)(F)F)C(O)[N+](=O)[O-], O=C(OCC(F)(F)F)C([OH2+])[N+](=O)[O-], 171.4
fluoro: O=C(OCF)C(O)[N+](=O)[O-], O=C(OCF)C([OH2+])[N+](=O)[O-], 171.4
bromo: O=C(OCBr)C(O)[N+](=O)[O-], O=C(OCBr)C([OH2+])[N+](=O)[O-], 172.6
H: COC(=O)C(O)[N+](=O)[O-], COC(=O)C([OH2+])[N+](=O)[O-], 175.7
chloro: O=C(OCCl)C(O)[N+](=O)[O-], O=C(OCCl)C([OH2+])[N+](=O)[O-], 172.3
mercapto: O=C(OCS)C(O)[N+](=O)[O-], O=C(OCS)C([OH2+])[N+](=O)[O-], 175.8
ethynyl: C#CCOC(=O)C(O)[N+](=O)[O-], C#CCOC(=O)C([OH2+])[N+](=O)[O-], 176.2
nitro: O=C(OC[N+](=O)[O-])C(O)[N+](=O)[O-], O=C(OC[N+](=O)[O-])C([OH2+])[N+](=O)[O-], 173.8
cyano: N#CCOC(=O)C(O)[N+](=O)[O-], N#CCOC(=O)C([OH2+])[N+](=O)[O-], 169.1
benzyl: O=C(OCCc1ccccc1)C(O)[N+](=O)[O-], O=C(OCCc1ccccc1)C([OH2+])[N+](=O)[O-], 181.6
hydroxy: O=C(OCO)C(O)[N+](=O)[O-], O=C(OCO)C([OH2+])[N+](=O)[O-], 174.5
formyl: O=CCOC(=O)C(O)[N+](=O)[O-], O=CCOC(=O)C([OH2+])[N+](=O)[O-], 182.5